**Computed reaction enthalpies from bond strengths (isolated molecules, 298.15 K, bond dissociation enthalpies in kJ/mol, from a machine-learned potential, ±2 kJ/mol)**

CN(C)c1cc(C(C)(C)C)[nH]n1 + OO (hydrogen peroxide) -> CC(C)(C)O (tert-butanol) + CN(C)c1cc(O)[nH]n1; broken C-C in CN(C)c1cc(C(C)(C)C)[nH]n1 447, O-O in OO (hydrogen peroxide) 210; formed C-O in CC(C)(C)O (tert-butanol) 402, C-O in CN(C)c1cc(O)[nH]n1 484; ΔH 657 - 886 = -229 kJ/mol